Calculated geometry (isolated molecules, Å, at the energy minimum):

38
C12H22N2OS
H 2.528 0.299 2.981
O 0.047 3.120 -1.807
H 0.818 0.613 3.215
H 0.433 -1.795 -0.853
N 0.057 2.512 -4.038
H -1.748 -2.743 -0.459
C 1.531 -0.114 2.814
H 1.363 3.916 -3.176
C -0.335 -1.097 -0.498
H 2.136 -2.135 3.219
H -0.121 -2.984 3.785
C -0.088 -0.881 1.011
N -1.159 1.190 -1.009
C -0.125 0.202 -1.280
C -1.713 -1.699 -0.760
C 1.286 -0.277 1.317
C -1.085 2.253 -1.958
H -2.481 -1.155 -0.210
H -0.448 3.302 -4.424
H -1.961 -1.645 -1.818
H -1.818 1.569 -3.933
H 1.515 -1.288 4.627
C 1.367 -1.432 3.556
H 0.874 0.591 -1.078
C -0.252 -2.193 1.785
C -0.008 -2.023 3.281
H -1.094 1.545 -0.063
S -0.226 -0.028 -3.088
C -0.895 1.641 -3.367
H 0.460 -2.923 1.382
H 1.400 0.696 0.836
H 2.057 -0.931 0.892
C 0.892 2.963 -2.953
H 1.650 2.204 -2.747
H -0.773 -1.358 3.694
H -1.978 2.872 -1.879
H -0.857 -0.188 1.380
H -1.249 -2.601 1.626

Structure: C[C@H](C1CCCCC1)[C@@H]1N[C@H]2OCN[C@H]2S1

19
C5H11NOS
C 0.545 -1.069 -1.268
H 0.778 -0.980 1.992
C -0.491 0.124 0.558
N 0.977 -1.644 0.005
H -1.567 -1.126 -0.864
H -1.035 0.421 -1.539
H 1.614 0.165 0.918
O -0.260 1.519 0.610
H -1.184 3.313 0.605
C -0.761 -0.394 -0.872
H -2.116 2.012 1.381
S 2.467 -2.430 0.019
H -1.995 2.088 -0.389
C 0.803 -0.573 0.985
H 1.273 -0.328 -1.627
H 0.440 -1.848 -2.018
C -1.456 2.263 0.546
H -1.320 -0.123 1.227
H 3.288 -1.390 -0.269

Structure: CO[C@H]1CCN(S)C1